Computed enthalpies of isomers of C5H6O4S (gas phase, 298.15 K, machine-learned potential, ±0.2 kcal/mol)

isomer: ΔH relative to the lowest isomer listed (kcal/mol)
- O=C(O)/C=C/C(=O)OCS: 0.0
- O=C(O)/C=C\C(=O)OCS: 3.3